# Computed electron affinities of radicals (isolated molecules, 298.15 K, ±1.9 kJ/mol)

radical: anion | electron affinity (kJ/mol)
O=C1[CH]CCN1O: O=C1[CH-]CCN1O | 183.9
[O]N1CCCC1=O: O=C1CCCN1[O-] | 152.8
[O]Cc1cc(C=O)n[nH]1: O=Cc1cc(C[O-])[nH]n1 | 284.7
O=CC1=N[N]C(CO)=C1: O=Cc1cc(CO)[n-]n1 | 384.3
[O]C(c1ccc(OC(F)(F)F)nc1)c1ncc2ncncc2n1: [O-]C(c1ccc(OC(F)(F)F)nc1)c1ncc2ncncc2n1 | 313.7
[NH]C(=O)CC(O)CCl: [NH-]C(=O)CC(O)CCl | 337.4
NC(=O)[CH]C(O)CCl: NC(=O)[CH-]C(O)CCl | 212.6
NC(=O)CC([O])CCl: NC(=O)CC([O-])CCl | 315.5